# Conformers (calculated, isolated molecules, atoms numbered as in the SMILES, hydrogens last, ±0.4 kJ/mol)

## CO[C@H]1CCCCN1CS[C@H]1C[C@@H](NC(C)=O)Cc2[nH]nnc2O1

conformer,shape,energy above the lowest (kJ/mol)
1,C1-O2-C3-C4 174°; C7-N8-C9-S10 -71°; N8-C9-S10-C11 179°; C9-S10-C11-C12 171°; C12-C13-N14-C15 -162°; O2 on C3 axial; C9 on N8 axial,0.00
2,C1-O2-C3-C4 171°; C7-N8-C9-S10 147°; N8-C9-S10-C11 -62°; C9-S10-C11-C12 175°; C12-C13-N14-C15 -162°,7.61
3,C1-O2-C3-C4 75°; C7-N8-C9-S10 102°; N8-C9-S10-C11 -49°; C9-S10-C11-C12 169°; C12-C13-N14-C15 -164°,13.13
4,C1-O2-C3-C4 173°; C7-N8-C9-S10 -71°; N8-C9-S10-C11 -164°; C9-S10-C11-C12 -64°; C12-C13-N14-C15 -163°; O2 on C3 axial; C9 on N8 axial,14.10
5,C1-O2-C3-C4 171°; C7-N8-C9-S10 160°; N8-C9-S10-C11 127°; C9-S10-C11-C12 170°; C12-C13-N14-C15 -161°,16.37

## CO[C@H]1CCCCN1CS[C@@H]1C[C@H](NC(C)=O)Cc2[nH]nnc2O1

conformer,shape,energy above the lowest (kJ/mol)
1,C1-O2-C3-C4 161°; C7-N8-C9-S10 -126°; N8-C9-S10-C11 58°; C9-S10-C11-C12 -171°; C12-C13-N14-C15 163°; O2 on C3 equatorial; C9 on N8 axial,0.00
2,C1-O2-C3-C4 50°; C7-N8-C9-S10 -80°; N8-C9-S10-C11 -71°; C9-S10-C11-C12 81°; C12-C13-N14-C15 164°; O2 on C3 equatorial; C9 on N8 axial; hydrogen bond N14-H···O2 2.26 Å,14.72
3,C1-O2-C3-C4 75°; C7-N8-C9-S10 -128°; N8-C9-S10-C11 56°; C9-S10-C11-C12 -171°; C12-C13-N14-C15 161°; O2 on C3 equatorial; C9 on N8 axial,15.99
4,C1-O2-C3-C4 158°; C7-N8-C9-S10 -75°; N8-C9-S10-C11 -64°; C9-S10-C11-C12 -70°; C12-C13-N14-C15 163°; O2 on C3 equatorial; C9 on N8 axial,18.29
5,C1-O2-C3-C4 171°; C7-N8-C9-S10 -87°; N8-C9-S10-C11 163°; C9-S10-C11-C12 -176°; C12-C13-N14-C15 153°; O2 on C3 equatorial; C9 on N8 axial,19.13

## CO[C@H]1CCCCc2nncnc21

conformer,shape,energy above the lowest (kJ/mol)
1,C1-O2-C3-C4 165°,0.00
2,C1-O2-C3-C4 163°,5.85
3,C1-O2-C3-C4 -49°,9.41
4,C1-O2-C3-C4 164°,10.28
5,C1-O2-C3-C4 148°,16.73

## CO[C@H]1CCCN(C)CC1

conformer,shape,energy above the lowest (kJ/mol)
1,C1-O2-C3-C4 64°,0.00
2,C1-O2-C3-C4 154°,1.98
3,C1-O2-C3-C4 79°,2.03
4,C1-O2-C3-C4 171°,2.51
5,C1-O2-C3-C4 69°,3.39